Computed bonds broken and formed (isolated molecules, 298.15 K, bond dissociation enthalpies in kJ/mol, from a machine-learned potential, ±2 kJ/mol)

CN(C)COC[N+](=O)[O-] + C (methane) → CCOCN(C)C + O=[NH+][O-]: ΔH 27.1 kJ/mol
  broken: C-N in CN(C)COC[N+](=O)[O-] 247.0, C-H in C (methane) 438.0
  formed: C-C in CCOCN(C)C 363.4, N-H in O=[NH+][O-] 294.5

CN(C)COCc1ccccc1 + ClCl (chlorine) → CN(CCl)COCc1ccccc1 + Cl (hydrogen chloride): ΔH -135.5 kJ/mol
  broken: C-H in CN(C)COCc1ccccc1 391.3, Cl-Cl in ClCl (chlorine) 242.0
  formed: C-Cl in CN(CCl)COCc1ccccc1 337.7, H-Cl in Cl (hydrogen chloride) 431.1